**Effects of one substituent, computed (isolated molecules, 298.15 K, ±0.02 eV)**

Bond dissociation enthalpy

substituent    molecule             product                      bond dissociation enthalpy (eV)
tert-butyl     CC(C)(C)c1ccncc1C#N  CC(C)(C)c1[c]cncc1C#N + [H]  4.864
dimethylamino  CN(C)c1ccncc1C#N     CN(C)c1[c]cncc1C#N + [H]     4.884
vinyl          C=Cc1ccncc1C#N       C=Cc1[c]cncc1C#N + [H]       4.910
acetyl         CC(=O)c1ccncc1C#N    CC(=O)c1[c]cncc1C#N + [H]    4.949
acetamido      CC(=O)Nc1ccncc1C#N   CC(=O)Nc1[c]cncc1C#N + [H]   4.955

substituent  molecule                     product                            bond dissociation enthalpy (eV)
aminomethyl  COC(=O)CNC(=O)CCN            COC(=O)C[NH] + NCC[C]=O            4.284
nitro        COC(=O)CNC(=O)C[N+](=O)[O-]  COC(=O)C[NH] + O=[C]C[N+](=O)[O-]  4.315
ethynyl      C#CCC(=O)NCC(=O)OC           C#CC[C]=O + COC(=O)C[NH]           4.335
fluoro       COC(=O)CNC(=O)CF             COC(=O)C[NH] + O=[C]CF             4.346
cyano        COC(=O)CNC(=O)CC#N           COC(=O)C[NH] + N#CC[C]=O           4.363

Proton affinity

substituent    molecule       product            proton affinity (eV)
ethynyl        C#Cc1cc(O)on1  C#Cc1cc(O)o[nH+]1  8.940
hydroxy        Oc1cc(O)on1    Oc1cc(O)o[nH+]1    8.942
vinyl          C=Cc1cc(O)on1  C=Cc1cc(O)o[nH+]1  9.115
hydroxymethyl  OCc1cc(O)on1   OCc1cc(O)o[nH+]1   9.227
amino          Nc1cc(O)on1    Nc1cc(O)o[nH+]1    9.345